## Calculated electron affinities of radicals (isolated molecules, 298.15 K, from a machine-learned potential, ±0.03 eV)

radical	anion	electron affinity (eV)
C[C](NC(=O)c1ccccc1)C(C)=O	CC(=O)[C-](C)NC(=O)c1ccccc1	1.757
CC(=O)[C](CN)NC(=O)c1ccccc1	CC(=O)[C-](CN)NC(=O)c1ccccc1	1.941
CC(=O)[C](Br)NC(=O)c1ccccc1	CC(=O)[C-](Br)NC(=O)c1ccccc1	2.167
[CH2]C(=O)NC(C=C)NC(=O)c1ccccc1	C=CC(NC([CH2-])=O)NC(=O)c1ccccc1	2.239
C=C[C](NC(=O)c1ccccc1)S(C)(=O)=O	C=C[C-](NC(=O)c1ccccc1)S(C)(=O)=O	2.389
[CH2]C(=O)C(C)NC(=O)c1ccccc1	[CH2-]C(=O)C(C)NC(=O)c1ccccc1	2.468
[CH2]C(=O)C(CN)NC(=O)c1ccccc1	[CH2-]C(=O)C(CN)NC(=O)c1ccccc1	2.501
[CH2]S(=O)(=O)C(C=C)NC(=O)c1ccccc1	C=CC(NC(=O)c1ccccc1)S([CH2-])(=O)=O	2.661
[CH2]C(=O)C(Br)NC(=O)c1ccccc1	[CH2-]C(=O)C(Br)NC(=O)c1ccccc1	2.744
C=CC[N]C(=O)c1ccccc1	C=CC[N-]C(=O)c1ccccc1	3.036
C=CC([N]C(=O)c1ccccc1)c1ccccc1	C=CC([N-]C(=O)c1ccccc1)c1ccccc1	3.164
CC(=O)C(C)[N]C(=O)c1ccccc1	CC(=O)C(C)[N-]C(=O)c1ccccc1	3.316
C=CC([N]C(=O)c1ccccc1)OC	C=CC([N-]C(=O)c1ccccc1)OC	3.327
C=CC([N]C(C)=O)NC(=O)c1ccccc1	C=CC([N-]C(C)=O)NC(=O)c1ccccc1	3.411
CC(=O)C(CN)[N]C(=O)c1ccccc1	CC(=O)C(CN)[N-]C(=O)c1ccccc1	3.414
C=CC([N]C(=O)c1ccccc1)NC(C)=O	C=CC([N-]C(=O)c1ccccc1)NC(C)=O	3.521
CC(=O)C(Br)[N]C(=O)c1ccccc1	CC(=O)C(Br)[N-]C(=O)c1ccccc1	3.681
C=CC([N]C(=O)c1ccccc1)S(C)(=O)=O	C=CC([N-]C(=O)c1ccccc1)S(C)(=O)=O	3.806